**Conformers of CC(C)CNS(=O)(=O)CCl, calculated (gas phase, atoms numbered as in the SMILES, hydrogens last, from a machine-learned potential, ±0.1 kcal/mol)**

conformer: shape | ΔE (kcal/mol)
1: C1-C2-C4-N5 -174°; C2-C4-N5-S6 -158°; C4-N5-S6-O7 -178°; N5-S6-C9-Cl10 -55° | 0.00
2: C1-C2-C4-N5 -60°; C2-C4-N5-S6 -85°; C4-N5-S6-O7 8°; N5-S6-C9-Cl10 59° | 0.43
3: C1-C2-C4-N5 -63°; C2-C4-N5-S6 110°; C4-N5-S6-O7 -16°; N5-S6-C9-Cl10 -57° | 0.57
4: C1-C2-C4-N5 -62°; C2-C4-N5-S6 -112°; C4-N5-S6-O7 19°; N5-S6-C9-Cl10 57° | 0.82
5: C1-C2-C4-N5 178°; C2-C4-N5-S6 -77°; C4-N5-S6-O7 -145°; N5-S6-C9-Cl10 60° | 0.90